Computed conformers of C=C/C=C/C=C/C=C/[Si](C)(C)C (gas phase, atoms numbered as in the SMILES, hydrogens last, machine-learned potential, ±0.1 kcal/mol)

{"conformer": "1", "shape": "C1-C2-C3-C4 180°; C3-C4-C5-C6 -180°; C5-C6-C7-C8 180°; C7-C8-Si9-C10 -60°", "delta_e_kcal_per_mol": 0.00}
{"conformer": "2", "shape": "C1-C2-C3-C4 -180°; C3-C4-C5-C6 -180°; C5-C6-C7-C8 -21°; C7-C8-Si9-C10 0°", "delta_e_kcal_per_mol": 1.98}
{"conformer": "3", "shape": "C1-C2-C3-C4 -180°; C3-C4-C5-C6 20°; C5-C6-C7-C8 -179°; C7-C8-Si9-C10 123°", "delta_e_kcal_per_mol": 2.06}
{"conformer": "4", "shape": "C1-C2-C3-C4 -25°; C3-C4-C5-C6 -180°; C5-C6-C7-C8 -179°; C7-C8-Si9-C10 174°", "delta_e_kcal_per_mol": 3.11}
{"conformer": "5", "shape": "C1-C2-C3-C4 -28°; C3-C4-C5-C6 178°; C5-C6-C7-C8 -26°; C7-C8-Si9-C10 -3°", "delta_e_kcal_per_mol": 5.12}